**Reaction enthalpies from bond strengths, calculated (isolated molecules, 298.15 K, bond dissociation enthalpies in kJ/mol, machine-learned potential, ±2 kJ/mol)**

COC(CN(C)C)OC + CCl (chloromethane) -> COC(C)OC + CN(C)CCl; broken C-C in COC(CN(C)C)OC 329.5, C-Cl in CCl (chloromethane) 349.7; formed C-C in COC(C)OC 373.8, C-Cl in CN(C)CCl 342.6; ΔH 679.2 - 716.4 = -37.2 kJ/mol